Electron affinities of radicals (computed, isolated molecules, 298.15 K, ±0.02 eV)

radical: anion, electron affinity (eV)
NCc1cccc2c1[N]C(Cl)=C2: NCc1cccc2cc(Cl)[n-]c12, 2.931
NCc1cccc2c1[N]C(F)=C2: NCc1cccc2cc(F)[n-]c12, 2.818